Calculated bond dissociation enthalpy by substituent (gas phase, 298.15 K, ±0.02 eV)

| substituent | molecule | product | bond dissociation enthalpy (eV) |
| --- | --- | --- | --- |
| methylsulfonyl | CS(=O)(=O)C1=CC1C1CC1 | CS(=O)(=O)C1=C[C]1C1CC1 + [H] | 3.691 |
| trifluoromethyl | FC(F)(F)C1=CC1C1CC1 | FC(F)(F)C1=C[C]1C1CC1 + [H] | 4.322 |
| H | C1=CC1C1CC1 | C1=C[C]1C1CC1 + [H] | 4.315 |
| cyano | N#CC1=CC1C1CC1 | N#CC1=C[C]1C1CC1 + [H] | 3.834 |
| hydroxy | OC1=CC1C1CC1 | OC1=C[C]1C1CC1 + [H] | 4.156 |
| amino | NC1=CC1C1CC1 | NC1=C[C]1C1CC1 + [H] | 4.096 |

| substituent | molecule | product | bond dissociation enthalpy (eV) |
| --- | --- | --- | --- |
| phenoxy | C=C(C)CNC(=O)C(N)Oc1ccccc1 | C=C(C)CNC(=O)[CH]Oc1ccccc1 + [NH2] | 3.535 |
| tert-butyl | C=C(C)CNC(=O)C(N)C(C)(C)C | C=C(C)CNC(=O)[CH]C(C)(C)C + [NH2] | 3.549 |
| isopropyl | C=C(C)CNC(=O)C(N)C(C)C | C=C(C)CNC(=O)[CH]C(C)C + [NH2] | 3.595 |
| 2-thienyl | C=C(C)CNC(=O)C(N)c1cccs1 | C=C(C)CNC(=O)[CH]c1cccs1 + [NH2] | 3.177 |
| dimethylphosphino | C=C(C)CNC(=O)C(N)P(C)C | C=C(C)CNC(=O)[CH]P(C)C + [NH2] | 3.480 |
| fluoro | C=C(C)CNC(=O)C(N)F | C=C(C)CNC(=O)[CH]F + [NH2] | 3.831 |
| H | C=C(C)CNC(=O)CN | [CH2]C(=O)NCC(=C)C + [NH2] | 3.654 |

| substituent | molecule | product | bond dissociation enthalpy (eV) |
| --- | --- | --- | --- |
| H | OC(O)C[SiH3] | [O]C(O)C[SiH3] + [H] | 4.614 |
| 4-cyanophenyl | N#Cc1ccc(C(O)(O)C[SiH3])cc1 | N#Cc1ccc(C([O])(O)C[SiH3])cc1 + [H] | 4.669 |
| propargyl | C#CCC(O)(O)C[SiH3] | C#CCC([O])(O)C[SiH3] + [H] | 4.670 |
| 2-oxopropyl | CC(=O)CC(O)(O)C[SiH3] | CC(=O)CC([O])(O)C[SiH3] + [H] | 4.693 |
| carboxy | O=C(O)C(O)(O)C[SiH3] | [O]C(O)(C[SiH3])C(=O)O + [H] | 4.646 |
| formyl | O=CC(O)(O)C[SiH3] | [O]C(O)(C=O)C[SiH3] + [H] | 4.501 |